Geometry, computed (gas phase, Å, at the energy minimum):

28
C9H17BrO
H -4.312 1.663 1.295
C 0.923 -2.290 -0.089
H -3.154 2.967 1.684
H 0.015 -0.347 1.671
H 1.189 0.905 1.267
H 0.329 0.965 -1.076
H 1.104 -2.164 0.979
H 2.788 0.430 -1.127
C -2.268 1.055 1.265
C 1.172 -0.997 -0.862
H 1.589 -3.077 -0.446
H 3.314 -1.251 -1.013
C 0.209 0.502 1.018
H 1.162 -0.363 -2.938
C -0.830 1.563 1.299
H 1.676 -2.035 -2.697
H -0.105 -2.629 -0.220
C 0.982 -1.266 -2.353
H -0.033 -1.609 -2.560
H 2.815 -0.390 0.438
H -0.718 2.430 0.650
C -3.341 2.090 1.067
H -0.842 -0.287 -0.681
C 2.604 -0.521 -0.623
H -3.324 2.408 0.023
Br -0.599 2.291 3.108
C 0.160 0.082 -0.450
O -2.507 -0.125 1.370
SMILES: CC(=O)[C@@H](Br)CCC(C)(C)C

35
C15H19N
H 1.578 1.310 -1.918
C 0.086 -3.517 3.427
H 2.482 0.674 0.187
C 0.218 2.692 -2.807
C 0.073 1.725 -0.482
H 0.601 3.008 1.019
C -0.691 -0.158 0.989
C 1.673 0.110 0.631
H 0.847 3.535 -2.527
C -1.506 -2.008 2.421
H -2.143 0.315 -1.673
C 0.885 -1.711 2.024
H -1.715 0.160 0.831
C -0.451 -1.290 1.808
C 0.496 1.469 -1.937
H 0.575 3.715 -0.443
H -2.024 -0.673 -3.119
C 1.937 -0.979 1.416
H 0.282 -4.376 4.053
H 2.149 -3.158 3.006
H -2.057 -3.636 3.678
C 1.127 -2.840 2.844
C -0.143 0.207 -2.526
H -1.009 1.910 -0.472
H 0.289 0.052 -3.518
N 0.832 2.867 0.044
H 2.958 -1.297 1.587
H 0.149 -0.655 -1.924
H -0.825 3.004 -2.732
H 0.423 2.470 -3.855
C -1.662 0.240 -2.648
C -1.245 -3.096 3.213
H -2.525 -1.682 2.254
H -2.002 1.079 -3.254
C 0.338 0.534 0.402
SMILES: CC[C@@H](C)[C@H](N)c1ccc2ccccc2c1